Reaction thermochemistry, computed (isolated molecules, 298.15 K, machine-learned potential, ±3 kJ/mol):

reaction	type	reaction enthalpy (kJ/mol)	Gibbs energy of reaction (kJ/mol)
C=CN=CC=CC(N)=O + Br -> CC(Br)N=CC=CC(N)=O	addition of hydrogen bromide to the C=C bond	-73.6	-27.0
C=CN=CC=CC(N)=O + [H][H] -> C=CNCC=CC(N)=O	hydrogenation of the C=N bond	-82.9	-42.2
C=CN=CC=CC(N)=O + C=CC=C -> NC(=O)C=CC=NC1CC=CCC1	Diels-Alder reaction with 1,3-butadiene	-156.8	-93.0
C=CN=CC=CC(N)=O + Br -> C=CN=CC(Br)CC(N)=O	addition of hydrogen bromide to the C=C bond	-57.1	-6.6